## Geometry (computed, isolated molecules, Å, at the energy minimum)

49
C19H28OS
H 0.631 -0.610 6.551
C 1.321 -0.579 -1.076
C -1.316 1.593 -4.081
C 0.219 -1.051 5.654
C -0.423 1.257 -1.644
H 0.692 -0.314 -4.919
C 1.837 0.228 0.126
C 0.900 -0.932 4.449
C -0.425 0.594 1.357
C 1.106 -1.339 1.971
C -0.990 -1.739 5.710
H -0.406 1.660 1.119
H -2.161 -0.027 -1.627
C 0.988 0.735 -4.858
H 1.759 0.898 -5.612
O 2.494 -1.636 2.113
H 0.659 -2.036 1.254
C -1.626 0.627 -0.930
H -2.445 -2.854 4.594
H 0.051 -0.499 -2.795
H 2.567 -2.495 2.536
C 0.380 -1.498 3.284
H 0.100 1.884 -0.919
C -0.201 1.644 -5.125
C -0.826 -2.192 3.351
C 1.024 0.092 1.423
H -1.775 2.758 -2.325
H -1.518 -1.833 6.649
H -1.659 0.563 -3.947
H -1.231 -2.641 2.452
H 2.852 -0.090 0.353
H 0.669 -1.381 -0.734
H 1.905 1.287 -0.135
H -0.610 1.370 -6.102
H -1.025 -1.138 0.184
H 1.531 0.709 2.173
C -1.374 -0.126 0.382
H 2.160 -1.075 -1.562
H 0.149 2.675 -5.206
H -2.344 -0.250 0.868
H -0.838 0.527 2.365
C 0.581 0.220 -2.162
H 1.844 -0.405 4.405
S 1.832 0.964 -3.273
C -1.511 -2.311 4.556
H -0.148 2.965 -2.924
C -0.919 2.218 -2.737
H -2.312 1.447 -0.700
H -2.169 2.140 -4.485
SMILES: O[C@@H](c1ccccc1)[C@@H]1CCC[C@@H]2CCCCS[C@H]2CC1